**Computed bond dissociation enthalpy by substituent (gas phase, 298.15 K, from a machine-learned potential, ±2 kJ/mol)**

substituent	molecule	product	bond dissociation enthalpy (kJ/mol)
dimethylamino	CN(C)c1cc(C(F)(F)F)[nH]n1	CN(C)C1=N[N]C(C(F)(F)F)=C1 + [H]	369.0
hydroxy	Oc1cc(C(F)(F)F)[nH]n1	OC1=N[N]C(C(F)(F)F)=C1 + [H]	419.9
phenyl	FC(F)(F)c1cc(-c2ccccc2)n[nH]1	FC(F)(F)C1=CC(c2ccccc2)=N[N]1 + [H]	426.9
fluoro	Fc1cc(C(F)(F)F)[nH]n1	FC1=N[N]C(C(F)(F)F)=C1 + [H]	444.4
aminomethyl	NCc1cc(C(F)(F)F)[nH]n1	NCC1=N[N]C(C(F)(F)F)=C1 + [H]	446.3
bromo	FC(F)(F)c1cc(Br)n[nH]1	FC(F)(F)C1=CC(Br)=N[N]1 + [H]	448.1
formyl	O=Cc1cc(C(F)(F)F)[nH]n1	O=CC1=N[N]C(C(F)(F)F)=C1 + [H]	467.0
cyano	N#Cc1cc(C(F)(F)F)[nH]n1	N#CC1=N[N]C(C(F)(F)F)=C1 + [H]	468.1

substituent	molecule	product	bond dissociation enthalpy (kJ/mol)
2-thienyl	S=C(Cc1cccs1)Oc1ccccc1	S=C([CH]c1cccs1)Oc1ccccc1 + [H]	323.0
methylthio	CSCC(=S)Oc1ccccc1	CS[CH]C(=S)Oc1ccccc1 + [H]	335.1
aminomethyl	NCCC(=S)Oc1ccccc1	NC[CH]C(=S)Oc1ccccc1 + [H]	367.4
methoxymethyl	COCCC(=S)Oc1ccccc1	COC[CH]C(=S)Oc1ccccc1 + [H]	368.3
H	CC(=S)Oc1ccccc1	[CH2]C(=S)Oc1ccccc1 + [H]	379.9
carbamoyl	NC(=O)CC(=S)Oc1ccccc1	NC(=O)[CH]C(=S)Oc1ccccc1 + [H]	383.2